# Tautomeric equilibria, calculated (gas phase, 298.15 K, ±0.016 to 0.04 eV)

tautomer A	tautomer B	ΔH (A to B) (eV)	ΔG (A to B) (eV)	B at equilibrium (%)
C#Cc1nc(=O)[nH][nH]1	C#Cc1nc(O)n[nH]1	-0.410	-0.411	>99
C#Cc1n[nH]c(=O)[nH]1	C#Cc1nc(O)n[nH]1	0.299	0.309	<1
C#Cc1n[nH]c(O)n1	C#Cc1nc(O)n[nH]1	0.006	0.007	43
C#Cc1nnc(O)[nH]1	C#Cc1nc(O)n[nH]1	-0.244	-0.239	>99
C#Cc1nc(SC(N)S)c(NC(=C)O)cc1Cl	C#Cc1nc(SC(N)S)c(NC(C)=O)cc1Cl	-1.041	-1.066	>99
C#Cc1nc(SC(N)S)c(N=C(C)O)cc1Cl	C#Cc1nc(SC(N)S)c(NC(C)=O)cc1Cl	-0.483	-0.504	>99
C#Cc1[nH]cnc1OC	C#Cc1nc[nH]c1OC	0.178	0.182	<1
C#Cc1[nH]cc(C(=O)O)c2nc(C#N)nc1-2	C#Cc1ncc(C(=O)O)c2[nH]c(C#N)nc12	-0.273	-0.287	>99
C#Cc1ncc(C(=O)O)c2nc(C#N)[nH]c12	C#Cc1ncc(C(=O)O)c2[nH]c(C#N)nc12	-0.179	-0.183	>99
C#CC1=C2N=C(C#N)N=C2C(C(=O)O)C=N1	C#Cc1ncc(C(=O)O)c2[nH]c(C#N)nc12	-1.759	-1.743	>99
C#CC1=NC=C(N(C)CC#N)NC1=C	C#Cc1ncc(N(C)CC#N)nc1C	-1.214	-1.242	>99
C#Cc1nc(=NCN2CCCC2)cc[nH]1	C#Cc1nccc(NCN2CCCC2)n1	-0.755	-0.731	>99
C#Cc1nccc(=NCN2CCCC2)[nH]1	C#Cc1nccc(NCN2CCCC2)n1	-0.446	-0.455	>99
C#Cc1ncc[nH]c1=N	C#Cc1nccnc1N	-0.670	-0.668	>99
C#Cc1ncnc(=S)[nH]1	C#Cc1ncnc(S)n1	-0.235	-0.236	>99
C#Cc1nc[nH]c(=S)n1	C#Cc1ncnc(S)n1	-0.251	-0.253	>99
C#Cc1ncncc1C(O)=Nc1cocn1	C#Cc1ncncc1C(=O)Nc1cocn1	-0.402	-0.406	>99
C#CC1=NC=NCC1=S	C#Cc1ncncc1S	-1.284	-1.274	>99
C#Cc1nn(C(=N)O)[nH]c1=NC1(OC(=O)c2ccccc2)CC1C	C#Cc1nn(C(N)=O)nc1NC1(OC(=O)c2ccccc2)CC1C	-1.701	-1.726	>99
C#Cc1nn(C(N)=O)[nH]c1=NC1(OC(=O)c2ccccc2)CC1C	C#Cc1nn(C(N)=O)nc1NC1(OC(=O)c2ccccc2)CC1C	-0.971	-0.958	>99
C#Cc1nn(C(=N)O)nc1NC1(OC(=O)c2ccccc2)CC1C	C#Cc1nn(C(N)=O)nc1NC1(OC(=O)c2ccccc2)CC1C	-0.668	-0.693	>99
C#Cc1nn(C)[nH]c1=S	C#Cc1nn(C)nc1S	-0.795	-0.840	>99